Conformers, computed (gas phase, atoms numbered as in the SMILES, hydrogens last, ±0.1 kcal/mol):

C#CCC[C@H](Br)C(C)(C)C:

conformer: shape | energy above the lowest (kcal/mol)
- 1: C2-C3-C4-C5 -61°; C3-C4-C5-Br6 -67°; C4-C5-C7-C8 -65° | 0.00
- 2: C2-C3-C4-C5 -177°; C3-C4-C5-Br6 -66°; C4-C5-C7-C8 179° | 0.77
- 3: C2-C3-C4-C5 -170°; C3-C4-C5-Br6 68°; C4-C5-C7-C8 76° | 3.08
- 4: C2-C3-C4-C5 59°; C3-C4-C5-Br6 -140°; C4-C5-C7-C8 -55° | 3.35
- 5: C2-C3-C4-C5 98°; C3-C4-C5-Br6 64°; C4-C5-C7-C8 -168° | 3.65

OCCN1[C@H]2CCCC[C@@H]21:

- 1: H11-O1-C2-C3 -43°; O1-C2-C3-N4 59°; C2-C3-N4-C5 157°; hydrogen bond O1-H···N4 2.28 Å | 0.00
- 2: H11-O1-C2-C3 59°; O1-C2-C3-N4 -64°; C2-C3-N4-C5 159° | 1.21
- 3: H11-O1-C2-C3 170°; O1-C2-C3-N4 -72°; C2-C3-N4-C5 154° | 2.75
- 4: H11-O1-C2-C3 -175°; O1-C2-C3-N4 -178°; C2-C3-N4-C5 156° | 2.79

OCC[N@@]1[C@H]2CCCC[C@H]21:

- 1: H11-O1-C2-C3 -41°; O1-C2-C3-N4 56°; C2-C3-N4-C5 99°; hydrogen bond O1-H···N4 2.20 Å | 0.00
- 2: H11-O1-C2-C3 -53°; O1-C2-C3-N4 55°; C2-C3-N4-C5 151°; hydrogen bond O1-H···N4 2.27 Å | 0.67
- 3: H11-O1-C2-C3 -169°; O1-C2-C3-N4 72°; C2-C3-N4-C5 -171° | 2.65
- 4: H11-O1-C2-C3 176°; O1-C2-C3-N4 179°; C2-C3-N4-C5 -169° | 2.96
- 5: H11-O1-C2-C3 71°; O1-C2-C3-N4 70°; C2-C3-N4-C5 -171° | 3.62

N#Cc1c[nH]nc1/N=C(/c1cccc2nnncc12)C(F)F:

- 1: N6-C7-N8-C9 40°; N8-C9-C10-C11 147°; N8-C9-C20-F21 -103° | 0.00
- 2: N6-C7-N8-C9 -51°; N8-C9-C10-C11 146°; N8-C9-C20-F21 140° | 0.85
- 3: N6-C7-N8-C9 55°; N8-C9-C10-C11 -144°; N8-C9-C20-F21 -141° | 0.87
- 4: N6-C7-N8-C9 -29°; N8-C9-C10-C11 39°; N8-C9-C20-F21 -152° | 1.24
- 5: N6-C7-N8-C9 44°; N8-C9-C10-C11 -71°; N8-C9-C20-F21 132° | 2.11